# Bond dissociation enthalpy by substituent, calculated (isolated molecules, 298.15 K, machine-learned potential, ±0.02 eV)

substituent: molecule, product, bond dissociation enthalpy (eV)
dimethylamino: CC(C)CC#CCN(C)C, [CH2]C(C)C + [C]#CCN(C)C, 5.407
amino: CC(C)CC#CCN, [CH2]C(C)C + [C]#CCN, 5.408
H: CC#CCC(C)C, [C]#CC + [CH2]C(C)C, 5.415
methyl: CCC#CCC(C)C, [C]#CCC + [CH2]C(C)C, 5.416
aminomethyl: CC(C)CC#CCCN, [CH2]C(C)C + [C]#CCCN, 5.418
ethyl: CCCC#CCC(C)C, [C]#CCCC + [CH2]C(C)C, 5.422
tert-butyl: CC(C)CC#CCC(C)(C)C, [CH2]C(C)C + [C]#CCC(C)(C)C, 5.427
hydroxymethyl: CC(C)CC#CCCO, [CH2]C(C)C + [C]#CCCO, 5.428
isopropyl: CC(C)CC#CCC(C)C, [CH2]C(C)C + [C]#CCC(C)C, 5.428
phenyl: CC(C)CC#CCc1ccccc1, [CH2]C(C)C + [C]#CCc1ccccc1, 5.431
methoxy: COCC#CCC(C)C, [C]#CCOC + [CH2]C(C)C, 5.435
vinyl: C=CCC#CCC(C)C, [C]#CCC=C + [CH2]C(C)C, 5.442
cyclopropyl: CC(C)CC#CCC1CC1, [CH2]C(C)C + [C]#CCC1CC1, 5.444
hydroxy: CC(C)CC#CCO, [CH2]C(C)C + [C]#CCO, 5.448
methylthio: CSCC#CCC(C)C, [C]#CCSC + [CH2]C(C)C, 5.453
benzyl: CC(C)CC#CCCc1ccccc1, [CH2]C(C)C + [C]#CCCc1ccccc1, 5.458
mercapto: CC(C)CC#CCS, [CH2]C(C)C + [C]#CCS, 5.458
ethynyl: C#CCC#CCC(C)C, [C]#CCC#C + [CH2]C(C)C, 5.464
formyl: CC(C)CC#CCC=O, [CH2]C(C)C + [C]#CCC=O, 5.468
acetamido: CC(=O)NCC#CCC(C)C, [C]#CCNC(C)=O + [CH2]C(C)C, 5.468
acetyl: CC(=O)CC#CCC(C)C, [C]#CCC(C)=O + [CH2]C(C)C, 5.470
carbamoyl: CC(C)CC#CCC(N)=O, [CH2]C(C)C + [C]#CCC(N)=O, 5.470
acetoxy: CC(=O)OCC#CCC(C)C, [C]#CCOC(C)=O + [CH2]C(C)C, 5.479
fluoro: CC(C)CC#CCF, [CH2]C(C)C + [C]#CCF, 5.489
methoxycarbonyl: COC(=O)CC#CCC(C)C, [C]#CCC(=O)OC + [CH2]C(C)C, 5.491
chloro: CC(C)CC#CCCl, [CH2]C(C)C + [C]#CCCl, 5.493
carboxy: CC(C)CC#CCC(=O)O, [CH2]C(C)C + [C]#CCC(=O)O, 5.497
bromo: CC(C)CC#CCBr, [CH2]C(C)C + [C]#CCBr, 5.501
trifluoromethyl: CC(C)CC#CCC(F)(F)F, [CH2]C(C)C + [C]#CCC(F)(F)F, 5.506
cyano: CC(C)CC#CCC#N, [CH2]C(C)C + [C]#CCC#N, 5.518
methylsulfonyl: CC(C)CC#CCS(C)(=O)=O, [CH2]C(C)C + [C]#CCS(C)(=O)=O, 5.547
nitro: CC(C)CC#CC[N+](=O)[O-], [CH2]C(C)C + [C]#CC[N+](=O)[O-], 5.550

phosphono: C=CCCCCP(=O)(O)O, C=CCC[CH]CP(=O)(O)O + [H], 4.159
bromo: C=CCCCCBr, C=CCC[CH]CBr + [H], 4.166
methylthio: C=CCCCCSC, C=CCC[CH]CSC + [H], 4.201
mercapto: C=CCCCCS, C=CCC[CH]CS + [H], 4.231
aminomethyl: C=CCCCCCN, C=CCC[CH]CCN + [H], 4.247
chloro: C=CCCCCCl, C=CCC[CH]CCl + [H], 4.249
methylsulfonyl: C=CCCCCS(C)(=O)=O, C=CCC[CH]CS(C)(=O)=O + [H], 4.255
benzyl: C=CCCCCCc1ccccc1, C=CCC[CH]CCc1ccccc1 + [H], 4.256
dimethoxyphosphoryl: C=CCCCCP(=O)(OC)OC, C=CCC[CH]CP(=O)(OC)OC + [H], 4.259
hydroxymethyl: C=CCCCCCO, C=CCC[CH]CCO + [H], 4.270
tert-butyl: C=CCCCCC(C)(C)C, C=CCC[CH]CC(C)(C)C + [H], 4.271
isopropyl: C=CCCCCC(C)C, C=CCC[CH]CC(C)C + [H], 4.273
dimethylamino: C=CCCCCN(C)C, C=CCC[CH]CN(C)C + [H], 4.273
carbamoyl: C=CCCCCC(N)=O, C=CCC[CH]CC(N)=O + [H], 4.274
acetamido: C=CCCCCNC(C)=O, C=CCC[CH]CNC(C)=O + [H], 4.274
H: C=CCCCC, C=CCC[CH]C + [H], 4.277
acetyl: C=CCCCCC(C)=O, C=CCC[CH]CC(C)=O + [H], 4.285
methyl: C=CCCCCC, C=CCC[CH]CC + [H], 4.287
formyl: C=CCCCCC=O, C=CCC[CH]CC=O + [H], 4.288
cyclopropyl: C=CCCCCC1CC1, C=CCC[CH]CC1CC1 + [H], 4.290
ethyl: C=CCCCCCC, C=CCC[CH]CCC + [H], 4.291
phenyl: C=CCCCCc1ccccc1, C=CCC[CH]Cc1ccccc1 + [H], 4.300
amino: C=CCCCCN, C=CCC[CH]CN + [H], 4.302
vinyl: C=CCCCCC=C, C=CC[CH]CCC=C + [H], 4.303
hydroxy: C=CCCCCO, C=CCC[CH]CO + [H], 4.310
trifluoromethyl: C=CCCCCC(F)(F)F, C=CCC[CH]CC(F)(F)F + [H], 4.318
nitro: C=CCCCC[N+](=O)[O-], C=CCC[CH]C[N+](=O)[O-] + [H], 4.319
hydroperoxy: C=CCCCCOO, C=CCC[CH]COO + [H], 4.320
peroxycarboxy: C=CCCCCC(=O)OO, C=CCC[CH]CC(=O)OO + [H], 4.320
carboxy: C=CCCCCC(=O)O, C=CCC[CH]CC(=O)O + [H], 4.324
fluoro: C=CCCCCF, C=CCC[CH]CF + [H], 4.326
nitroamino: C=CCCCCN[N+](=O)[O-], C=CCC[CH]CN[N+](=O)[O-] + [H], 4.328
methoxycarbonyl: C=CCCCCC(=O)OC, C=CCC[CH]CC(=O)OC + [H], 4.331
ethynyl: C#CCCCCC=C, C#CC[CH]CCC=C + [H], 4.332
acetoxy: C=CCCCCOC(C)=O, C=CCC[CH]COC(C)=O + [H], 4.339
methoxy: C=CCCCCOC, C=CCC[CH]COC + [H], 4.341
cyano: C=CCCCCC#N, C=CCC[CH]CC#N + [H], 4.344
phosphonooxy: C=CCCCCOP(=O)(O)O, C=CCC[CH]COP(=O)(O)O + [H], 4.344